Electron affinities of radicals (computed, gas phase, 298.15 K, machine-learned potential, ±0.02 eV):

{"radical": "CN(C)c1ccnc(N[O])n1", "anion": "CN(C)c1ccnc(N[O-])n1", "electron_affinity_ev": 1.292}
{"radical": "CN(C)c1ccnc([N]O)n1", "anion": "CN(C)c1ccnc([N-]O)n1", "electron_affinity_ev": 1.885}